Bond dissociation enthalpy by substituent (computed, isolated molecules, 298.15 K, from a machine-learned potential, ±0.017 eV):

substituent: molecule | product | bond dissociation enthalpy (eV)
H: CCC(C)Br | C[CH]C(C)Br + [H] | 4.153
benzyl: CC(Br)CCCc1ccccc1 | CC(Br)[CH]CCc1ccccc1 + [H] | 4.153
chloro: CC(Br)CCCl | CC(Br)[CH]CCl + [H] | 4.221
propynyl: CC#CCCC(C)Br | CC#CC[CH]C(C)Br + [H] | 4.219
mercapto: CC(Br)CCS | CC(Br)[CH]CS + [H] | 4.161
carboxy: CC(Br)CCC(=O)O | CC(Br)[CH]CC(=O)O + [H] | 4.236
carbamoyl: CC(Br)CCC(N)=O | CC(Br)[CH]CC(N)=O + [H] | 4.255
methoxy: COCCC(C)Br | COC[CH]C(C)Br + [H] | 4.235
amino: CC(Br)CCN | CC(Br)[CH]CN + [H] | 4.195
hydroxymethyl: CC(Br)CCCO | CC(Br)[CH]CCO + [H] | 4.138
acetyl: CC(=O)CCC(C)Br | CC(=O)C[CH]C(C)Br + [H] | 4.239
bromo: CC(Br)CCBr | CC(Br)[CH]CBr + [H] | 4.152
chloromethyl: CC(Br)CCCCl | CC(Br)[CH]CCCl + [H] | 4.192
methylthio: CSCCC(C)Br | CSC[CH]C(C)Br + [H] | 4.156
cyclobutyl: CC(Br)CCC1CCC1 | CC(Br)[CH]CC1CCC1 + [H] | 4.164
vinyl: C=CCCC(C)Br | C=CC[CH]C(C)Br + [H] | 4.188
trifluoromethyl: CC(Br)CCC(F)(F)F | CC(Br)[CH]CC(F)(F)F + [H] | 4.223